# Proton affinities, calculated (gas phase, 298.15 K, from a machine-learned potential, ±0.6 kcal/mol)

## COC(=O)C1CCCC1C(=O)O

{"ion_formed": "COC(=[OH+])C1CCCC1C(=O)O", "atom": "O", "proton_affinity_kcal_per_mol": 214.6}

## COC(=O)C1CCCC1C(C)(C)C

{"ion_formed": "COC(=[OH+])C1CCCC1C(C)(C)C", "atom": "O", "proton_affinity_kcal_per_mol": 205.2}

## COC(=O)C1CCCC1C(F)(F)F

{"ion_formed": "COC(=[OH+])C1CCCC1C(F)(F)F", "atom": "O", "proton_affinity_kcal_per_mol": 199.9}
{"ion_formed": "C[OH+]C(=O)C1CCCC1C(F)(F)F", "atom": "O", "proton_affinity_kcal_per_mol": 180.6}